**Calculated conformers (isolated molecules, atoms numbered as in the SMILES, hydrogens last, ±0.1 kcal/mol)**

CN/C(=N/[C@@H]1CCCC[C@@H]1NCC1CCCCCC1)c1ccco1

conformer	shape	ΔE (kcal/mol)
1	C1-N2-C3-N4 -11°; C3-N4-C5-C6 -82°; C9-C10-N11-C12 175°; C10-N11-C12-C13 -172°; N11-C12-C13-C14 64°; N4 on C5 axial; N11 on C10 equatorial	0.00
2	C1-N2-C3-N4 14°; C3-N4-C5-C6 -147°; C9-C10-N11-C12 70°; C10-N11-C12-C13 177°; N11-C12-C13-C14 172°; N4 on C5 axial; N11 on C10 equatorial	1.40
3	C1-N2-C3-N4 -10°; C3-N4-C5-C6 -131°; C9-C10-N11-C12 76°; C10-N11-C12-C13 173°; N11-C12-C13-C14 -63°; N4 on C5 axial; N11 on C10 equatorial	2.69
4	C1-N2-C3-N4 153°; C3-N4-C5-C6 -128°; C9-C10-N11-C12 70°; C10-N11-C12-C13 168°; N11-C12-C13-C14 -64°; N4 on C5 axial; N11 on C10 equatorial	5.47
5	C1-N2-C3-N4 8°; C3-N4-C5-C6 -111°; C9-C10-N11-C12 161°; C10-N11-C12-C13 176°; N11-C12-C13-C14 -167°	5.57

CN/C(=N/[C@@H]1CS1)[C@@H]1[C@@H]2CCOC[C@H]2S[C@]1(C(=O)O)P(C)C

conformer	shape	ΔE (kcal/mol)
1	C1-N2-C3-N4 -12°; C3-N4-C5-C6 173°; N2-C3-C8-C9 68°; S15-C16-C17-O18 164°; C16-C17-O19-H39 11°	0.00
2	C1-N2-C3-N4 -12°; C3-N4-C5-C6 171°; N2-C3-C8-C9 66°; S15-C16-C17-O18 153°; C16-C17-O19-H39 -176°	0.51
3	C1-N2-C3-N4 -13°; C3-N4-C5-C6 165°; N2-C3-C8-C9 63°; S15-C16-C17-O18 -37°; C16-C17-O19-H39 177°	1.17

CN/C(=N/O)c1ccc(NCc2cccnc2)cc1C(C)C

conformer	shape	ΔE (kcal/mol)
1	C1-N2-C3-N4 13°; C3-N4-O5-H27 178°; N2-C3-C6-C7 72°; C8-C9-N10-C11 163°; C9-N10-C11-C12 80°	0.00
2	C1-N2-C3-N4 9°; C3-N4-O5-H27 -177°; N2-C3-C6-C7 -58°; C8-C9-N10-C11 -164°; C9-N10-C11-C12 172°	0.61
3	C1-N2-C3-N4 10°; C3-N4-O5-H27 -177°; N2-C3-C6-C7 -62°; C8-C9-N10-C11 17°; C9-N10-C11-C12 176°	0.77
4	C1-N2-C3-N4 12°; C3-N4-O5-H27 178°; N2-C3-C6-C7 76°; C8-C9-N10-C11 20°; C9-N10-C11-C12 176°	1.11
5	C1-N2-C3-N4 9°; C3-N4-O5-H27 -176°; N2-C3-C6-C7 -57°; C8-C9-N10-C11 40°; C9-N10-C11-C12 62°	1.33

CN/C(=N/O)c1ccc(S(N)(=O)=O)c(P(C)C)c1

conformer	shape	ΔE (kcal/mol)
1	C1-N2-C3-N4 8°; C3-N4-O5-H23 -175°; N2-C3-C6-C7 135°; C8-C9-S10-N11 -118°; C9-S10-N11-H26 68°	0.00
2	C1-N2-C3-N4 -8°; C3-N4-O5-H23 174°; N2-C3-C6-C7 41°; C8-C9-S10-N11 -115°; C9-S10-N11-H26 139°	0.81
3	C1-N2-C3-N4 13°; C3-N4-O5-H23 175°; N2-C3-C6-C7 58°; C8-C9-S10-N11 -117°; C9-S10-N11-H26 -63°	0.90
4	C1-N2-C3-N4 -9°; C3-N4-O5-H23 176°; N2-C3-C6-C7 -135°; C8-C9-S10-N11 -114°; C9-S10-N11-H26 137°	1.01
5	C1-N2-C3-N4 13°; C3-N4-O5-H23 176°; N2-C3-C6-C7 58°; C8-C9-S10-N11 114°; C9-S10-N11-H26 92°	1.96

CN/C(=N\O)c1ccc(S(N)(=O)=O)c(P(C)C)c1

conformer	shape	ΔE (kcal/mol)
1	C1-N2-C3-N4 139°; C3-N4-O5-H23 178°; N2-C3-C6-C7 -37°; C8-C9-S10-N11 117°; C9-S10-N11-H26 63°	0.00
2	C1-N2-C3-N4 -139°; C3-N4-O5-H23 -178°; N2-C3-C6-C7 39°; C8-C9-S10-N11 114°; C9-S10-N11-H26 -139°	1.04
3	C1-N2-C3-N4 -11°; C3-N4-O5-H23 -178°; N2-C3-C6-C7 32°; C8-C9-S10-N11 -115°; C9-S10-N11-H26 138°	5.05
4	C1-N2-C3-N4 139°; C3-N4-O5-H23 178°; N2-C3-C6-C7 -39°; C8-C9-S10-N11 -14°; C9-S10-N11-H26 123°	5.32
5	C1-N2-C3-N4 139°; C3-N4-O5-H23 177°; N2-C3-C6-C7 143°; C8-C9-S10-N11 -13°; C9-S10-N11-H26 -111°	5.40

CN/C(=N/O)c1cccnc1

conformer	shape	ΔE (kcal/mol)
1	C1-N2-C3-N4 -8°; C3-N4-O5-H16 175°; N2-C3-C6-C7 -136°	0.00
2	C1-N2-C3-N4 -8°; C3-N4-O5-H16 178°; N2-C3-C6-C7 43°	0.31
3	C1-N2-C3-N4 127°; C3-N4-O5-H16 -175°; N2-C3-C6-C7 140°	1.61
4	C1-N2-C3-N4 126°; C3-N4-O5-H16 -177°; N2-C3-C6-C7 -41°	1.82